## Computed conformers (gas phase, atoms numbered as in the SMILES, hydrogens last, ±0.1 kcal/mol)

### FC1=CCC[C@H]1c1ccncc1

{"conformer": "1", "shape": "C5-C6-C7-C8 -103°", "relative_energy_kcal_per_mol": 0.00}
{"conformer": "2", "shape": "C5-C6-C7-C8 76°", "relative_energy_kcal_per_mol": 0.08}
{"conformer": "3", "shape": "C5-C6-C7-C8 -174°", "relative_energy_kcal_per_mol": 1.87}

### C=Cc1cccc([N+](=O)[O-])c1

{"conformer": "1", "shape": "C1-C2-C3-C4 180°; C6-C7-N8-O9 0°", "relative_energy_kcal_per_mol": 0.00}
{"conformer": "2", "shape": "C1-C2-C3-C4 0°; C6-C7-N8-O9 1°", "relative_energy_kcal_per_mol": 0.10}

### FC(F)(F)c1c[nH]c(Br)n1

{"conformer": "1", "shape": "F1-C2-C5-C6 -119°", "relative_energy_kcal_per_mol": 0.00}
{"conformer": "2", "shape": "F1-C2-C5-C6 -179°", "relative_energy_kcal_per_mol": 1.72}

### CCCOC(C)=S

{"conformer": "1", "shape": "C1-C2-C3-O4 65°; C2-C3-O4-C5 -177°; C3-O4-C5-C6 -180°", "relative_energy_kcal_per_mol": 0.00}
{"conformer": "2", "shape": "C1-C2-C3-O4 180°; C2-C3-O4-C5 180°; C3-O4-C5-C6 179°", "relative_energy_kcal_per_mol": 0.12}
{"conformer": "3", "shape": "C1-C2-C3-O4 179°; C2-C3-O4-C5 -86°; C3-O4-C5-C6 179°", "relative_energy_kcal_per_mol": 0.49}
{"conformer": "4", "shape": "C1-C2-C3-O4 -60°; C2-C3-O4-C5 -87°; C3-O4-C5-C6 179°", "relative_energy_kcal_per_mol": 0.64}
{"conformer": "5", "shape": "C1-C2-C3-O4 63°; C2-C3-O4-C5 -178°; C3-O4-C5-C6 -1°", "relative_energy_kcal_per_mol": 7.27}